Computed conformers of C=CC/C=C/C(=O)CC(N)=O (isolated molecules, atoms numbered as in the SMILES, hydrogens last, from a machine-learned potential, ±0.004 eV)

conformer	shape	relative energy (eV)
1	C1-C2-C3-C4 3°; C2-C3-C4-C5 -122°; C4-C5-C6-O7 -173°; C5-C6-C8-C9 -82°; C6-C8-C9-N10 -68°	0.000
2	C1-C2-C3-C4 -116°; C2-C3-C4-C5 6°; C4-C5-C6-O7 166°; C5-C6-C8-C9 88°; C6-C8-C9-N10 62°	0.018
3	C1-C2-C3-C4 -118°; C2-C3-C4-C5 10°; C4-C5-C6-O7 -166°; C5-C6-C8-C9 -87°; C6-C8-C9-N10 -63°	0.018
4	C1-C2-C3-C4 -114°; C2-C3-C4-C5 -117°; C4-C5-C6-O7 168°; C5-C6-C8-C9 89°; C6-C8-C9-N10 63°	0.022
5	C1-C2-C3-C4 117°; C2-C3-C4-C5 119°; C4-C5-C6-O7 2°; C5-C6-C8-C9 157°; C6-C8-C9-N10 32°; hydrogen bond N10-H···O7 1.96 Å	0.047